Relaxed molecules, calculated positions (Å). Atoms in no particular order

atom x y z
O1 -3.483 2.792 -2.359
H2 0.040 3.622 -1.002
N3 -2.403 3.181 -1.940
O4 0.946 -1.814 0.772
C5 0.645 0.297 -1.416
H6 -0.837 -0.156 1.017
C7 0.870 -1.999 2.220
H8 1.256 -3.988 2.196
C9 -0.162 -1.075 2.794
N10 0.548 -3.350 2.530
H11 -0.265 -1.144 3.869
C12 -1.344 2.180 -1.761
H13 -0.346 -3.612 2.143
C14 -0.117 2.586 -1.255
H15 1.834 1.923 -0.673
C16 0.876 1.633 -1.083
C17 -0.921 -0.239 2.092
C18 1.719 -0.732 -1.166
C19 -1.604 0.863 -2.100
C20 -0.598 -0.077 -1.921
H21 -2.574 0.593 -2.488
H22 -0.785 -1.112 -2.171
H23 2.678 -0.384 -1.541
H24 1.853 -1.760 2.619
O25 2.646 -0.345 1.018
H26 -1.648 0.388 2.586
H27 1.457 -1.673 -1.644
C28 1.856 -0.935 0.326
O29 -2.140 4.340 -1.658

Bonds of each atom but hydrogen, with their lengths:
O1: N3 1.222
N3: O1 1.222, C12 1.468, O29 1.221
O4: C7 1.462, C28 1.342
C5: C16 1.396, C18 1.508, C20 1.393
C7: O4 1.462, C9 1.499, N10 1.423, H24 1.087
C9: C7 1.499, H11 1.082, C17 1.330
N10: C7 1.423, H8 1.010, H13 1.009
C12: N3 1.468, C14 1.388, C19 1.385
C14: H2 1.078, C12 1.388, C16 1.387
C16: C5 1.396, C14 1.387, H15 1.082
C17: H6 1.081, C9 1.330, H26 1.080
C18: C5 1.508, H23 1.087, H27 1.087, C28 1.512
C19: C12 1.385, C20 1.388, H21 1.079
C20: C5 1.393, C19 1.388, H22 1.081
O25: C28 1.205
C28: O4 1.342, C18 1.512, O25 1.205
O29: N3 1.221

Double bonds: O1=N3, C9=C17, O25=C28
Aromatic bonds: C5:C16, C5:C20, C12:C14, C12:C19, C14:C16, C19:C20

SMILES: C=C[C@@H](N)OC(=O)Cc1ccc([N+](=O)[O-])cc1

Atoms in the order of the SMILES: C17, C9, C7, N10, O4, C28, O25, C18, C5, C20, C19, C12, N3, O1, O29, C14, C16


atom x y z
C1 -2.159 0.341 0.359
C2 2.041 -0.367 -1.144
F3 0.723 -1.905 1.043
C4 1.268 0.673 -0.382
H5 3.763 -1.056 -1.336
C6 -0.224 0.530 -0.577
C7 -1.011 -0.651 0.055
C8 -1.176 1.513 0.138
C9 -0.416 -1.245 1.297
H10 -2.924 0.293 -0.412
H11 -1.228 -1.484 -0.610
H12 -1.531 2.362 -0.441
F13 -1.257 -2.118 1.866
H14 1.559 0.630 0.667
O15 1.588 -1.101 -1.982
O16 3.342 -0.379 -0.792
H17 -0.758 1.867 1.078
H18 -2.629 0.257 1.335
F19 -0.128 -0.323 2.234
H20 -0.440 0.516 -1.645
H21 1.596 1.650 -0.750

Bonds of each atom but hydrogen, with their lengths:
C1: C7 1.547, C8 1.546, H10 1.087, H18 1.087
C2: C4 1.503, O15 1.203, O16 1.348
F3: C9 1.341
C4: C2 1.503, C6 1.511, H14 1.089, H21 1.094
C6: C4 1.511, C7 1.554, C8 1.544, H20 1.090
C7: C1 1.547, C6 1.554, C9 1.500, H11 1.088
C8: C1 1.546, C6 1.544, H12 1.087, H17 1.088
C9: F3 1.341, C7 1.500, F13 1.339, F19 1.346
F13: C9 1.339
O15: C2 1.203
O16: C2 1.348, H5 0.965
F19: C9 1.346

Double bond: C2=O15

SMILES: O=C(O)C[C@@H]1CC[C@@H]1C(F)(F)F

Atoms in the order of the SMILES: O15, C2, O16, C4, C6, C8, C1, C7, C9, F13, F3, F19